Calculated conformers (isolated molecules, atoms numbered as in the SMILES, hydrogens last, from a machine-learned potential, ±0.4 kJ/mol):

FCOc1cccc(F)c1:

conformer	shape	ΔE (kJ/mol)
1	F1-C2-O3-C4 -78°; C2-O3-C4-C5 -164°	0.0
2	F1-C2-O3-C4 -180°; C2-O3-C4-C5 -1°	13.9

NNc1cnoc1:

conformer	shape	ΔE (kJ/mol)
1	H8-N1-N2-C3 -83°; N1-N2-C3-C4 -165°	0.0
2	H8-N1-N2-C3 153°; N1-N2-C3-C4 169°	1.9
3	H8-N1-N2-C3 -28°; N1-N2-C3-C4 -52°	4.2
4	H8-N1-N2-C3 88°; N1-N2-C3-C4 42°	4.6

C=C[C@H](S/C=C/CN)B(O)O:

conformer	shape	ΔE (kJ/mol)
1	C1-C2-C3-S4 -122°; C2-C3-S4-C5 56°; C3-S4-C5-C6 144°; C5-C6-C7-N8 119°; C6-C7-N8-H20 -53°	0.0
2	C1-C2-C3-S4 -128°; C2-C3-S4-C5 71°; C3-S4-C5-C6 -141°; C5-C6-C7-N8 -9°; C6-C7-N8-H20 173°	1.6
3	C1-C2-C3-S4 -129°; C2-C3-S4-C5 71°; C3-S4-C5-C6 -138°; C5-C6-C7-N8 -124°; C6-C7-N8-H20 -176°	1.7
4	C1-C2-C3-S4 -116°; C2-C3-S4-C5 70°; C3-S4-C5-C6 -140°; C5-C6-C7-N8 -117°; C6-C7-N8-H20 -64°	17.2
5	C1-C2-C3-S4 -117°; C2-C3-S4-C5 67°; C3-S4-C5-C6 -143°; C5-C6-C7-N8 -125°; C6-C7-N8-H20 65°	17.6

C=C[C@H](S/C=C\CN)B(O)O:

conformer	shape	ΔE (kJ/mol)
1	C1-C2-C3-S4 -118°; C2-C3-S4-C5 -170°; C3-S4-C5-C6 129°; C5-C6-C7-N8 -78°; C6-C7-N8-H20 174°; hydrogen bond O11-H···N8 1.92 Å	0.0
2	C1-C2-C3-S4 -124°; C2-C3-S4-C5 163°; C3-S4-C5-C6 132°; C5-C6-C7-N8 -76°; C6-C7-N8-H20 175°; hydrogen bond O11-H···N8 1.92 Å	7.6
3	C1-C2-C3-S4 -122°; C2-C3-S4-C5 55°; C3-S4-C5-C6 154°; C5-C6-C7-N8 -129°; C6-C7-N8-H20 56°	9.0